**Isomers (calculated, isolated molecules, 298.15 K)**

**C8H16N2OS (±2 kJ/mol)**

isomer: ΔH relative to the lowest isomer listed (kJ/mol)
CN(C)[C@]1(/C=N/O)CCCCS1: 213
CCO[C@]12CCN[C@H]1SCNC2: 91
C[S@](=O)C[C@@](N)(C#N)C(C)(C)C: 88
CO[C@H]1SCC[C@@H]2NCNC[C@@H]12: 80
CSN1CCC(NC(C)=O)CC1: 0

**C5H8O (±1.2 kJ/mol)**

COCC1C=C1: 75
COCC1=CC1: 72
OCCC1=CC1: 22
OC[C@H]1[C@@H]2C[C@H]12: 0

**C9H6F3N7O2 (±4 kJ/mol)**

C#Cn1cc2c(OC(F)(F)F)nnc(/C(=N/O)NN)c2n1: 426
O=C(NNc1cnc(C(F)(F)F)nn1)Oc1ccncn1: 0